Reaction enthalpies from bond strengths (calculated, gas phase, 298.15 K, bond dissociation enthalpies in kcal/mol, ±0.5 kcal/mol):

O=C(CC(F)F)CC1CCC1 + hydrogen sulfide (S) → FC(F)S + (2-oxopropyl)cyclobutane (CC(=O)CC1CCC1)
Broken: C-C in O=C(CC(F)F)CC1CCC1 89.0, S-H in hydrogen sulfide (S) 90.9
Formed: C-S in FC(F)S 75.6, C-H in (2-oxopropyl)cyclobutane (CC(=O)CC1CCC1) 96.3
ΔH = 179.9 - 171.9 = 8.0 kcal/mol

O=C(CC1CC1)CC1CC1 + bromine (BrBr) → bromocyclopropane (BrC1CC1) + O=C(CBr)CC1CC1
Broken: C-C in O=C(CC1CC1)CC1CC1 92.6, Br-Br in bromine (BrBr) 46.0
Formed: C-Br in bromocyclopropane (BrC1CC1) 77.5, C-Br in O=C(CBr)CC1CC1 63.1
ΔH = 138.6 - 140.6 = -2.0 kcal/mol

O=C(CCO)CCCO + hydrogen chloride (Cl) → O=C(CCCO)C(Cl)CO + hydrogen ([H][H])
Broken: C-H in O=C(CCO)CCCO 94.1, Cl-H in hydrogen chloride (Cl) 103.0
Formed: C-Cl in O=C(CCCO)C(Cl)CO 76.1, H-H in hydrogen ([H][H]) 104.1
ΔH = 197.1 - 180.2 = 16.9 kcal/mol